# Computed vibrations (gas phase, harmonic)

## COC[C@H]1N[C@@H]1[N+](=O)[O-], C4H8N2O3

Frequencies (harmonic, cm-1): 56, 84, 90, 115, 224, 234, 286, 316, 460, 472, 502, 724, 741, 848, 909, 924, 994, 1031, 1054, 1073, 1134, 1168, 1185, 1192, 1220, 1241, 1279, 1298, 1317, 1391, 1409, 1478, 1498, 1502, 1514, 1528, 1617, 2987, 3002, 3029, 3059, 3150, 3170, 3233, 3504
Zero-point energy: 84.7 kcal/mol
Entropy at 298.15 K (vibrations below 60 cm^-1 counted as 60): 399.8 J/(mol K)
Rotational constants (GHz): 3.549, 0.826, 0.736

## COC[C@H]1N[C@@H]1[SiH3], C4H11NOSi

Frequencies (harmonic, cm-1): 70, 94, 130, 133, 193, 225, 236, 330, 376, 592, 612, 662, 768, 791, 888, 943, 948, 962, 969, 1000, 1034, 1080, 1134, 1162, 1175, 1190, 1206, 1249, 1281, 1284, 1340, 1423, 1460, 1484, 1501, 1512, 1527, 2239, 2255, 2260, 2976, 3000, 3011, 3058, 3136, 3145, 3146, 3492
Zero-point energy: 92.5 kcal/mol
Entropy at 298.15 K (vibrations below 60 cm^-1 counted as 60): 391.4 J/(mol K)
Rotational constants (GHz): 6.230, 0.923, 0.905

## COC[C@H]1N[C@@H]1c1ccc(C(F)(F)F)cc1, C11H12F3NO

Frequencies (harmonic, cm-1): 6, 41, 44, 53, 84, 124, 139, 174, 211, 231, 238, 306, 332, 364, 403, 413, 428, 471, 525, 584, 605, 621, 642, 660, 750, 763, 812, 826, 857, 868, 896, 957, 978, 998, 1005, 1030, 1039, 1090, 1091, 1124, 1137, 1155, 1173, 1174, 1189, 1195, 1203, 1211, 1241, 1247, 1280, 1294, 1334, 1341, 1359, 1381, 1422, 1440, 1483, 1490, 1501, 1512, 1527, 1563, 1629, 1670, 2978, 3002, 3014, 3061, 3143, 3147, 3165, 3180, 3195, 3209, 3213, 3504
Zero-point energy: 136.9 kcal/mol
Entropy at 298.15 K (vibrations below 60 cm^-1 counted as 60): 516.7 J/(mol K)
Rotational constants (GHz): 1.872, 0.177, 0.171

## COC[C@H]1N[C@H]1c1ccc(Cl)cc1, C10H12ClNO

Frequencies (harmonic, cm-1): 25, 46, 78, 101, 127, 165, 208, 235, 286, 317, 330, 410, 414, 422, 475, 519, 555, 641, 662, 737, 786, 840, 845, 854, 897, 967, 986, 991, 996, 1020, 1037, 1100, 1118, 1120, 1136, 1159, 1184, 1193, 1198, 1209, 1236, 1250, 1285, 1292, 1303, 1328, 1384, 1425, 1428, 1468, 1487, 1500, 1511, 1525, 1535, 1615, 1648, 2975, 2995, 3012, 3052, 3139, 3144, 3169, 3181, 3194, 3212, 3213, 3469
Zero-point energy: 127.8 kcal/mol
Entropy at 298.15 K (vibrations below 60 cm^-1 counted as 60): 466.1 J/(mol K)
Rotational constants (GHz): 1.186, 0.386, 0.314

## COC[C@H]1N[C@@H]1c1ccc(Cl)cc1, C10H12ClNO

Frequencies (harmonic, cm-1): 41, 50, 57, 83, 142, 170, 181, 232, 276, 292, 361, 372, 390, 416, 495, 527, 625, 640, 685, 727, 805, 816, 845, 859, 893, 956, 967, 991, 1005, 1030, 1038, 1090, 1117, 1118, 1137, 1154, 1174, 1188, 1191, 1207, 1236, 1246, 1281, 1294, 1310, 1329, 1379, 1422, 1430, 1482, 1489, 1501, 1512, 1527, 1535, 1621, 1650, 2976, 3002, 3011, 3061, 3140, 3146, 3163, 3176, 3195, 3210, 3212, 3505
Zero-point energy: 127.8 kcal/mol
Entropy at 298.15 K (vibrations below 60 cm^-1 counted as 60): 470.1 J/(mol K)
Rotational constants (GHz): 2.775, 0.242, 0.231

## COC[C@H]1N[C@@H]1c1ccc([N+](=O)[O-])cc1, C10H12N2O3

Frequencies (harmonic, cm-1): 36, 46, 54, 61, 83, 138, 160, 180, 230, 251, 278, 348, 362, 378, 419, 481, 520, 532, 623, 638, 672, 707, 763, 798, 827, 854, 866, 878, 901, 958, 986, 1004, 1006, 1029, 1037, 1090, 1118, 1133, 1137, 1155, 1174, 1188, 1192, 1206, 1239, 1246, 1280, 1294, 1326, 1345, 1380, 1386, 1422, 1438, 1483, 1489, 1501, 1512, 1527, 1539, 1582, 1652, 1654, 2979, 3004, 3015, 3064, 3144, 3148, 3167, 3185, 3203, 3234, 3234, 3504
Zero-point energy: 135.3 kcal/mol
Entropy at 298.15 K (vibrations below 60 cm^-1 counted as 60): 498.0 J/(mol K)
Rotational constants (GHz): 2.305, 0.214, 0.202